**Bond dissociation enthalpies, computed (gas phase, 298.15 K, ±0.02 eV)**

**O=C(O)CCOCOc1ccccc1**

bond	radicals formed	bond dissociation enthalpy (eV)
C-O	[CH2]OCCC(=O)O + [O]c1ccccc1	3.029
C-C	[CH2]C(=O)O + [CH2]OCOc1ccccc1	3.671
C-O	[CH2]CC(=O)O + [O]COc1ccccc1	3.742
C-O	[O]CCC(=O)O + [CH2]Oc1ccccc1	3.905
C-C	O=[C]O + [CH2]COCOc1ccccc1	4.062
C-H	O=C(O)[CH]COCOc1ccccc1 + [H]	4.158
C-H	O=C(O)C[CH]OCOc1ccccc1 + [H]	4.214
C-H	O=C(O)CCO[CH]Oc1ccccc1 + [H]	4.251
C-O	[O]COCCC(=O)O + [c]1ccccc1	4.352
O-H	[O]C(=O)CCOCOc1ccccc1 + [H]	4.761
C-O	O=[C]CCOCOc1ccccc1 + [OH]	4.778
C-H	O=C(O)CCOCOc1c[c]ccc1 + [H]	4.883
C-H	O=C(O)CCOCOc1cc[c]cc1 + [H]	4.926
C-H	O=C(O)CCOCOc1[c]cccc1 + [H]	4.965

**CCC=NCC(C)(C)C**

bond	radicals formed	bond dissociation enthalpy (eV)
C-N	CCC=[N] + [CH2]C(C)(C)C	3.321
C-C	[CH2]N=CCC + C[C](C)C	3.330
C-C	[CH3] + [CH2]C=NCC(C)(C)C	3.418
C-H	C[CH]C=NCC(C)(C)C + [H]	3.775
C-H	CCC=N[CH]C(C)(C)C + [H]	3.809
C-C	CCC=NC[C](C)C + [CH3]	3.848
C-C	[CH2]C + [CH]=NCC(C)(C)C	3.895
C-H	CC[C]=NCC(C)(C)C + [H]	4.194
C-H	[CH2]CC=NCC(C)(C)C + [H]	4.412
C-H	[CH2]C(C)(C)CN=CCC + [H]	4.442

**CSc1coc(C(C)(C)C)n1**

bond	radicals formed	bond dissociation enthalpy (eV)
C-S	[CH3] + CC(C)(C)c1nc([S])co1	2.847
C-C	CSc1coc([C](C)C)n1 + [CH3]	3.239
C-S	C[S] + CC(C)(C)c1n[c]co1	4.010
C-H	[CH2]Sc1coc(C(C)(C)C)n1 + [H]	4.133
C-H	[CH2]C(C)(C)c1nc(SC)co1 + [H]	4.456
C-C	CSc1co[c]n1 + C[C](C)C	4.760
C-H	CSc1[c]oc(C(C)(C)C)n1 + [H]	5.282

**COc1nc(C2CC2)co1**

bond	radicals formed	bond dissociation enthalpy (eV)
C-O	[CH3] + [O]c1nc(C2CC2)co1	2.313
C-H	[CH2]Oc1nc(C2CC2)co1 + [H]	4.328
C-H	COc1nc([C]2CC2)co1 + [H]	4.335
C-H	COc1nc(C2[CH]C2)co1 + [H]	4.723
C-O	C[O] + [c]1nc(C2CC2)co1	4.882
C-C	COc1n[c]co1 + [CH]1CC1	5.261
C-H	COc1nc(C2CC2)[c]o1 + [H]	5.297